## Enthalpies of isomers (computed, isolated molecules, 298.15 K)

### C4H10FNOSi (±0.4 kcal/mol)

isomer: ΔH relative to the lowest isomer listed (kcal/mol)
- N=C(C[SiH3])OCCF: 16.6
- CC(=O)NC[SiH2]CF: 0.0

### C18H17NO3S (±0.3 kcal/mol)

- O=C(Oc1ccccc1)c1ccc(/C=N\[C@H]2CCOCS2)cc1: 5.7
- O=C(Oc1ccccc1)c1ccc(/C=N/[C@H]2CCOCS2)cc1: 0.0

### C10H10F3NO3S (±0.8 kcal/mol)

- O=[N+]([O-])c1ccc(SCC[C@H](O)F)cc1C(F)F: 57.1
- C[C@H]1c2ccccc2[C@]1(OC(F)(F)F)S(N)(=O)=O: 12.4
- CS(=O)(=O)[C@H]1Nc2ccc(C(F)(F)F)cc2CO1: 0.0

### C7H14OS (±0.4 kcal/mol)

- CO[C@H]1CCC[C@@H]1SC: 17.3
- CO[C@H]1CCC[C@H](S)C1: 9.9
- CO[C@H]1CCCC[C@@H]1S: 9.6
- CS[C@H]1CCC[C@@H]1CO: 8.5
- OC[C@H]1CCCC[C@@H]1S: 2.0
- OC[C@H]1CCC[C@@H](S)C1: 1.9
- CS[C@H]1CCC[C@@H](O)C1: 1.8
- CS[C@H]1CCCC[C@@H]1O: 0.0

### C16H19F3N2O2S (±0.3 kcal/mol)

- O=C(Nc1ccccc1C(F)(F)F)[C@H]1CCN[C@H]2CS[C@@H](O)C[C@@H]21: 3.5
- O=C(Nc1ccccc1C(F)(F)F)[C@H]1CCN[C@@H]2CS[C@H](O)C[C@@H]21: 2.0
- O=C(Nc1ccccc1C(F)(F)F)[C@H]1CCN[C@H]2CS[C@H](O)C[C@@H]21: 0.6
- O=C(Nc1ccccc1C(F)(F)F)[C@H]1CCN[C@H]2CS[C@H](O)C[C@H]21: 0.0

### C9H14O2 (±0.2 kcal/mol)

- C=C(/C=C\C(C)C)OC(C)=O: 1.8
- C=C(/C=C/C(C)C)OC(C)=O: 0.0